**Calculated deprotonation enthalpies of N#CCC=CCl (isolated molecules, 298.15 K, from a machine-learned potential, ±1.8 kJ/mol)**

{"ion_formed": "N#C[CH-]C=CCl", "atom": "C", "deprotonation_enthalpy_kj_per_mol": 1449.9}